Vibrations (calculated, isolated molecules, harmonic)

O=[N+]([O-])c1ccc(NO)nc1/N=C\[C@@H]1CCS[C@H](O)C1, C11H14N4O4S:

Frequencies (harmonic, cm-1): 18, 24, 36, 56, 78, 86, 104, 118, 149, 187, 212, 240, 245, 268, 295, 323, 335, 348, 364, 370, 390, 406, 438, 449, 486, 496, 525, 561, 606, 626, 667, 694, 698, 705, 743, 753, 806, 828, 845, 849, 861, 897, 924, 948, 973, 993, 1027, 1035, 1062, 1084, 1090, 1106, 1113, 1136, 1147, 1174, 1220, 1231, 1249, 1279, 1299, 1305, 1312, 1324, 1337, 1339, 1373, 1383, 1391, 1399, 1411, 1431, 1432, 1472, 1473, 1481, 1492, 1502, 1576, 1629, 1647, 1739, 2998, 3026, 3033, 3039, 3041, 3083, 3095, 3106, 3111, 3222, 3250, 3542, 3818, 3825
Zero-point energy: 687 kJ/mol
Entropy at 298.15 K (vibrations below 60 cm^-1 counted as 60): 586.9 J/(mol K)
Rotational constants (GHz): 0.433, 0.194, 0.151

O=[N+]([O-])c1ccc(OC(F)(F)F)c(NCCl)c1B(O)O, C8H7BClF3N2O5:

Frequencies (harmonic, cm-1): 15, 32, 44, 57, 60, 88, 113, 118, 129, 145, 177, 187, 210, 288, 302, 316, 329, 341, 399, 431, 454, 478, 506, 516, 546, 566, 571, 600, 605, 607, 627, 646, 654, 698, 727, 748, 770, 792, 815, 844, 848, 931, 969, 979, 1014, 1041, 1050, 1146, 1164, 1200, 1224, 1232, 1250, 1257, 1286, 1317, 1337, 1342, 1369, 1390, 1423, 1466, 1502, 1510, 1540, 1590, 1629, 1677, 3141, 3222, 3235, 3249, 3567, 3840, 3847
Zero-point energy: 457 kJ/mol
Entropy at 298.15 K (vibrations below 60 cm^-1 counted as 60): 587.1 J/(mol K)
Rotational constants (GHz): 0.427, 0.224, 0.169

O=[N+]([O-])c1ccc(Oc2ccccc2OC(F)(F)F)nc1, C12H7F3N2O4:

Frequencies (harmonic, cm-1): 18, 30, 34, 59, 60, 75, 93, 106, 171, 214, 243, 284, 300, 316, 355, 415, 429, 441, 465, 503, 516, 530, 532, 557, 612, 635, 637, 648, 677, 695, 728, 748, 776, 779, 818, 841, 857, 866, 884, 907, 943, 964, 974, 1000, 1002, 1032, 1051, 1124, 1129, 1165, 1172, 1210, 1218, 1257, 1274, 1294, 1298, 1305, 1310, 1320, 1335, 1387, 1426, 1494, 1507, 1538, 1584, 1632, 1647, 1651, 1659, 3197, 3208, 3217, 3223, 3223, 3224, 3237
Zero-point energy: 486 kJ/mol
Entropy at 298.15 K (vibrations below 60 cm^-1 counted as 60): 560.4 J/(mol K)
Rotational constants (GHz): 0.519, 0.187, 0.161